**Interaction energies, computed (isolated molecules, molecules kept rigid in the shapes that they have in contact, zero with the same shapes far apart, from a machine-learned potential, ±0.4 kJ/mol)**

**FCN=C=S and thiophene, c1ccsc1, S···S**

{"distance_angstrom": 3.63, "interaction_energy_kj_per_mol": -15}
{"distance_angstrom": 3.83, "interaction_energy_kj_per_mol": -21}
{"distance_angstrom": 4.03, "interaction_energy_kj_per_mol": -22}
{"distance_angstrom": 4.23, "interaction_energy_kj_per_mol": -21}
{"distance_angstrom": 4.43, "interaction_energy_kj_per_mol": -19}
{"distance_angstrom": 4.73, "interaction_energy_kj_per_mol": -16}
{"distance_angstrom": 5.03, "interaction_energy_kj_per_mol": -13}
{"distance_angstrom": 5.53, "interaction_energy_kj_per_mol": -9}
{"distance_angstrom": 6.03, "interaction_energy_kj_per_mol": -6}
{"distance_angstrom": 7.03, "interaction_energy_kj_per_mol": -2}
{"distance_angstrom": 8.03, "interaction_energy_kj_per_mol": -1}
{"distance_angstrom": 10.03, "interaction_energy_kj_per_mol": 0}

**acetonitrile, CC#N and naphthalene, c1ccc2ccccc2c1, C···C**

{"distance_angstrom": 2.89, "interaction_energy_kj_per_mol": -11}
{"distance_angstrom": 3.09, "interaction_energy_kj_per_mol": -21}
{"distance_angstrom": 3.29, "interaction_energy_kj_per_mol": -23}
{"distance_angstrom": 3.49, "interaction_energy_kj_per_mol": -22}
{"distance_angstrom": 3.69, "interaction_energy_kj_per_mol": -19}
{"distance_angstrom": 3.99, "interaction_energy_kj_per_mol": -15}
{"distance_angstrom": 4.29, "interaction_energy_kj_per_mol": -11}
{"distance_angstrom": 4.79, "interaction_energy_kj_per_mol": -7}
{"distance_angstrom": 5.29, "interaction_energy_kj_per_mol": -5}
{"distance_angstrom": 6.29, "interaction_energy_kj_per_mol": -2}
{"distance_angstrom": 7.29, "interaction_energy_kj_per_mol": -1}
{"distance_angstrom": 9.29, "interaction_energy_kj_per_mol": 0}

**acetylene, C#C and ethylene glycol, OCCO, C···H**

{"distance_angstrom": 1.96, "interaction_energy_kj_per_mol": -10}
{"distance_angstrom": 2.16, "interaction_energy_kj_per_mol": -18}
{"distance_angstrom": 2.36, "interaction_energy_kj_per_mol": -19}
{"distance_angstrom": 2.56, "interaction_energy_kj_per_mol": -18}
{"distance_angstrom": 2.76, "interaction_energy_kj_per_mol": -16}
{"distance_angstrom": 3.06, "interaction_energy_kj_per_mol": -13}
{"distance_angstrom": 3.36, "interaction_energy_kj_per_mol": -9}
{"distance_angstrom": 3.86, "interaction_energy_kj_per_mol": -5}
{"distance_angstrom": 4.36, "interaction_energy_kj_per_mol": -3}
{"distance_angstrom": 5.36, "interaction_energy_kj_per_mol": -1}
{"distance_angstrom": 6.36, "interaction_energy_kj_per_mol": 0}
{"distance_angstrom": 8.36, "interaction_energy_kj_per_mol": 0}

**C=CCSSC and methanethiol, CS, S···S**

{"distance_angstrom": 3.26, "interaction_energy_kj_per_mol": -13}
{"distance_angstrom": 3.46, "interaction_energy_kj_per_mol": -18}
{"distance_angstrom": 3.66, "interaction_energy_kj_per_mol": -19}
{"distance_angstrom": 3.86, "interaction_energy_kj_per_mol": -18}
{"distance_angstrom": 4.06, "interaction_energy_kj_per_mol": -17}
{"distance_angstrom": 4.36, "interaction_energy_kj_per_mol": -14}
{"distance_angstrom": 4.66, "interaction_energy_kj_per_mol": -11}
{"distance_angstrom": 5.16, "interaction_energy_kj_per_mol": -7}
{"distance_angstrom": 5.66, "interaction_energy_kj_per_mol": -5}
{"distance_angstrom": 6.66, "interaction_energy_kj_per_mol": -2}
{"distance_angstrom": 7.66, "interaction_energy_kj_per_mol": -1}
{"distance_angstrom": 9.66, "interaction_energy_kj_per_mol": 0}

**NC1=NNCC1 and methanol, CO, N···H**

{"distance_angstrom": 1.52, "interaction_energy_kj_per_mol": -19}
{"distance_angstrom": 1.72, "interaction_energy_kj_per_mol": -40}
{"distance_angstrom": 1.92, "interaction_energy_kj_per_mol": -45}
{"distance_angstrom": 2.12, "interaction_energy_kj_per_mol": -42}
{"distance_angstrom": 2.32, "interaction_energy_kj_per_mol": -37}
{"distance_angstrom": 2.62, "interaction_energy_kj_per_mol": -28}
{"distance_angstrom": 2.92, "interaction_energy_kj_per_mol": -20}
{"distance_angstrom": 3.42, "interaction_energy_kj_per_mol": -12}
{"distance_angstrom": 3.92, "interaction_energy_kj_per_mol": -7}
{"distance_angstrom": 4.92, "interaction_energy_kj_per_mol": -3}
{"distance_angstrom": 5.92, "interaction_energy_kj_per_mol": -1}
{"distance_angstrom": 7.92, "interaction_energy_kj_per_mol": -1}

**O=C=NCCF and ethanol, CCO, C···O**

{"distance_angstrom": 2.37, "interaction_energy_kj_per_mol": -15}
{"distance_angstrom": 2.57, "interaction_energy_kj_per_mol": -25}
{"distance_angstrom": 2.77, "interaction_energy_kj_per_mol": -27}
{"distance_angstrom": 2.97, "interaction_energy_kj_per_mol": -26}
{"distance_angstrom": 3.17, "interaction_energy_kj_per_mol": -23}
{"distance_angstrom": 3.47, "interaction_energy_kj_per_mol": -19}
{"distance_angstrom": 3.77, "interaction_energy_kj_per_mol": -15}
{"distance_angstrom": 4.27, "interaction_energy_kj_per_mol": -10}
{"distance_angstrom": 4.77, "interaction_energy_kj_per_mol": -6}
{"distance_angstrom": 5.77, "interaction_energy_kj_per_mol": -3}
{"distance_angstrom": 6.77, "interaction_energy_kj_per_mol": -1}
{"distance_angstrom": 8.77, "interaction_energy_kj_per_mol": 0}